**Conformers, computed (isolated molecules, atoms numbered as in the SMILES, hydrogens last, machine-learned potential, ±0.4 kJ/mol)**

OB(O)/C=C/[C@H](O)Br:

{"conformer": "1", "shape": "H9-O1-B2-O3 1°; O1-B2-O3-H10 -180°; O1-B2-C4-C5 3°; C4-C5-C6-O7 2°; C5-C6-O7-H14 178°", "energy_above_the_lowest_kj_per_mol": 0.0}
{"conformer": "2", "shape": "H9-O1-B2-O3 -1°; O1-B2-O3-H10 180°; O1-B2-C4-C5 -3°; C4-C5-C6-O7 -126°; C5-C6-O7-H14 -51°", "energy_above_the_lowest_kj_per_mol": 3.4}
{"conformer": "3", "shape": "H9-O1-B2-O3 0°; O1-B2-O3-H10 1°; O1-B2-C4-C5 -179°; C4-C5-C6-O7 1°; C5-C6-O7-H14 178°", "energy_above_the_lowest_kj_per_mol": 11.0}
{"conformer": "4", "shape": "H9-O1-B2-O3 0°; O1-B2-O3-H10 0°; O1-B2-C4-C5 0°; C4-C5-C6-O7 -134°; C5-C6-O7-H14 -179°", "energy_above_the_lowest_kj_per_mol": 11.9}
{"conformer": "5", "shape": "H9-O1-B2-O3 1°; O1-B2-O3-H10 0°; O1-B2-C4-C5 179°; C4-C5-C6-O7 -126°; C5-C6-O7-H14 -50°", "energy_above_the_lowest_kj_per_mol": 12.7}

OB(O)/C=C\[C@H](O)Br:

{"conformer": "1", "shape": "H9-O1-B2-O3 -179°; O1-B2-O3-H10 1°; O1-B2-C4-C5 -174°; C4-C5-C6-O7 -141°; C5-C6-O7-H14 178°", "energy_above_the_lowest_kj_per_mol": 0.0}
{"conformer": "2", "shape": "H9-O1-B2-O3 174°; O1-B2-O3-H10 177°; O1-B2-C4-C5 -40°; C4-C5-C6-O7 -144°; C5-C6-O7-H14 -48°", "energy_above_the_lowest_kj_per_mol": 9.6}
{"conformer": "3", "shape": "H9-O1-B2-O3 1°; O1-B2-O3-H10 0°; O1-B2-C4-C5 2°; C4-C5-C6-O7 -139°; C5-C6-O7-H14 178°", "energy_above_the_lowest_kj_per_mol": 10.6}
{"conformer": "4", "shape": "H9-O1-B2-O3 -178°; O1-B2-O3-H10 -175°; O1-B2-C4-C5 -145°; C4-C5-C6-O7 -81°; C5-C6-O7-H14 -175°; hydrogen bond O3-H···O7 2.05 Å", "energy_above_the_lowest_kj_per_mol": 12.3}
{"conformer": "5", "shape": "H9-O1-B2-O3 0°; O1-B2-O3-H10 0°; O1-B2-C4-C5 2°; C4-C5-C6-O7 -131°; C5-C6-O7-H14 -50°", "energy_above_the_lowest_kj_per_mol": 12.4}

CS(=O)(=O)/C=N/C[N+](=O)[O-]:

{"conformer": "1", "shape": "C1-S2-C5-N6 -10°; C5-N6-C7-N8 -131°; N6-C7-N8-O9 26°", "energy_above_the_lowest_kj_per_mol": 0.0}
{"conformer": "2", "shape": "C1-S2-C5-N6 0°; C5-N6-C7-N8 179°; N6-C7-N8-O9 89°", "energy_above_the_lowest_kj_per_mol": 4.9}

NN[C@H]1CCC[C@H]1O[C@@H]1CCc2nc[nH]c2O1:

{"conformer": "1", "shape": "H18-N1-N2-C3 32°; N1-N2-C3-C4 79°; C6-C7-O8-C9 -85°; C7-O8-C9-C10 -173°", "energy_above_the_lowest_kj_per_mol": 0.0}
{"conformer": "2", "shape": "H18-N1-N2-C3 -159°; N1-N2-C3-C4 164°; C6-C7-O8-C9 -89°; C7-O8-C9-C10 -176°", "energy_above_the_lowest_kj_per_mol": 6.8}
{"conformer": "3", "shape": "H18-N1-N2-C3 85°; N1-N2-C3-C4 58°; C6-C7-O8-C9 -103°; C7-O8-C9-C10 -170°", "energy_above_the_lowest_kj_per_mol": 8.2}
{"conformer": "4", "shape": "H18-N1-N2-C3 87°; N1-N2-C3-C4 76°; C6-C7-O8-C9 -80°; C7-O8-C9-C10 -165°", "energy_above_the_lowest_kj_per_mol": 8.5}
{"conformer": "5", "shape": "H18-N1-N2-C3 -85°; N1-N2-C3-C4 65°; C6-C7-O8-C9 -154°; C7-O8-C9-C10 -166°", "energy_above_the_lowest_kj_per_mol": 13.6}

NN[C@H]1CCC[C@@H]1O[C@H]1CCc2nc[nH]c2O1:

{"conformer": "1", "shape": "H18-N1-N2-C3 87°; N1-N2-C3-C4 72°; C6-C7-O8-C9 85°; C7-O8-C9-C10 174°", "energy_above_the_lowest_kj_per_mol": 0.0}
{"conformer": "2", "shape": "H18-N1-N2-C3 -84°; N1-N2-C3-C4 71°; C6-C7-O8-C9 -177°; C7-O8-C9-C10 -176°", "energy_above_the_lowest_kj_per_mol": 1.1}
{"conformer": "3", "shape": "H18-N1-N2-C3 94°; N1-N2-C3-C4 80°; C6-C7-O8-C9 -34°; C7-O8-C9-C10 -178°", "energy_above_the_lowest_kj_per_mol": 3.5}
{"conformer": "4", "shape": "H18-N1-N2-C3 31°; N1-N2-C3-C4 74°; C6-C7-O8-C9 86°; C7-O8-C9-C10 169°", "energy_above_the_lowest_kj_per_mol": 4.9}
{"conformer": "5", "shape": "H18-N1-N2-C3 -85°; N1-N2-C3-C4 -60°; C6-C7-O8-C9 172°; C7-O8-C9-C10 178°", "energy_above_the_lowest_kj_per_mol": 5.6}

C=C[C@H](O/C=C/c1ccc(C#N)cc1)B(O)O:

{"conformer": "1", "shape": "C1-C2-C3-O4 5°; C2-C3-O4-C5 169°; C3-O4-C5-C6 1°; C5-C6-C7-C8 167°; C2-C3-B15-O16 -82°", "energy_above_the_lowest_kj_per_mol": 0.0}
{"conformer": "2", "shape": "C1-C2-C3-O4 -136°; C2-C3-O4-C5 171°; C3-O4-C5-C6 -1°; C5-C6-C7-C8 -22°; C2-C3-B15-O16 -90°", "energy_above_the_lowest_kj_per_mol": 3.5}
{"conformer": "3", "shape": "C1-C2-C3-O4 -136°; C2-C3-O4-C5 159°; C3-O4-C5-C6 4°; C5-C6-C7-C8 20°; C2-C3-B15-O16 135°", "energy_above_the_lowest_kj_per_mol": 12.1}
{"conformer": "4", "shape": "C1-C2-C3-O4 -136°; C2-C3-O4-C5 159°; C3-O4-C5-C6 2°; C5-C6-C7-C8 -5°; C2-C3-B15-O16 138°", "energy_above_the_lowest_kj_per_mol": 13.0}
{"conformer": "5", "shape": "C1-C2-C3-O4 -131°; C2-C3-O4-C5 65°; C3-O4-C5-C6 180°; C5-C6-C7-C8 2°; C2-C3-B15-O16 82°", "energy_above_the_lowest_kj_per_mol": 26.4}